# Enthalpies of homolysis (calculated, gas phase, 298.15 K, ±2 kJ/mol)

## FC(F)(F)c1cnc(Cc2ccccc2)cn1

bond,radicals formed,enthalpy of homolysis (kJ/mol)
C-F,fluorine atom ([F]) + F[C](F)c1cnc(Cc2ccccc2)cn1,495
C-C,F[C](F)F + [c]1cnc(Cc2ccccc2)cn1,434
C-C,FC(F)(F)c1cn[c]cn1 + benzyl radical ([CH2]c1ccccc1),371
C-C,[CH2]c1cnc(C(F)(F)F)cn1 + phenyl radical ([c]1ccccc1),384
C-H,FC(F)(F)c1[c]nc(Cc2ccccc2)cn1 + hydrogen atom ([H]),454
C-H,FC(F)(F)c1cnc([CH]c2ccccc2)cn1 + hydrogen atom ([H]),340
C-H,FC(F)(F)c1cnc(Cc2[c]cccc2)cn1 + hydrogen atom ([H]),471
C-H,FC(F)(F)c1cnc(Cc2c[c]ccc2)cn1 + hydrogen atom ([H]),472
C-H,FC(F)(F)c1cnc(Cc2cc[c]cc2)cn1 + hydrogen atom ([H]),473
C-H,FC(F)(F)c1cnc(Cc2ccccc2)[c]n1 + hydrogen atom ([H]),451

## CC(=O)OCC(OC(F)(F)F)C(=O)O

bond,radicals formed,enthalpy of homolysis (kJ/mol)
C-C,methyl radical ([CH3]) + O=[C]OCC(OC(F)(F)F)C(=O)O,404
C-O,acetyl radical (C[C]=O) + [O]CC(OC(F)(F)F)C(=O)O,421
C-O,CC([O])=O + [CH2]C(OC(F)(F)F)C(=O)O,372
C-C,[CH2]OC(C)=O + O=C(O)[CH]OC(F)(F)F,341
C-O,CC(=O)OC[CH]C(=O)O + [O]C(F)(F)F,373
C-O,CC(=O)OCC([O])C(=O)O + F[C](F)F,435
C-F,CC(=O)OCC(O[C](F)F)C(=O)O + fluorine atom ([F]),536
C-C,CC(=O)OC[CH]OC(F)(F)F + O=[C]O,362
C-O,CC(=O)OCC([C]=O)OC(F)(F)F + hydroxyl radical ([OH]),455
C-H,[CH2]C(=O)OCC(OC(F)(F)F)C(=O)O + hydrogen atom ([H]),414
C-H,CC(=O)O[CH]C(OC(F)(F)F)C(=O)O + hydrogen atom ([H]),417
C-H,CC(=O)OC[C](OC(F)(F)F)C(=O)O + hydrogen atom ([H]),399
O-H,CC(=O)OCC(OC(F)(F)F)C([O])=O + hydrogen atom ([H]),464

## CC(C)c1cc(S)ccn1

bond,radicals formed,enthalpy of homolysis (kJ/mol)
C-C,methyl radical ([CH3]) + C[CH]c1cc(S)ccn1,324
C-C,isopropyl radical (C[CH]C) + Sc1c[c]ncc1,411
C-S,CC(C)c1c[c]ccn1 + sulfanyl radical ([SH]),367
C-H,[CH2]C(C)c1cc(S)ccn1 + hydrogen atom ([H]),428
C-H,C[C](C)c1cc(S)ccn1 + hydrogen atom ([H]),363
C-H,CC(C)c1[c]c(S)ccn1 + hydrogen atom ([H]),472
S-H,CC(C)c1cc([S])ccn1 + hydrogen atom ([H]),351
C-H,CC(C)c1cc(S)[c]cn1 + hydrogen atom ([H]),476
C-H,CC(C)c1cc(S)c[c]n1 + hydrogen atom ([H]),447

## COC(=O)CC(N)CSC

bond,radicals formed,enthalpy of homolysis (kJ/mol)
C-O,methyl radical ([CH3]) + CSCC(N)CC([O])=O,370
C-O,methoxy radical (C[O]) + CSCC(N)C[C]=O,422
C-C,CO[C]=O + [CH2]C(N)CSC,399
C-C,[CH2]C(=O)OC + CSC[CH]N,331
C-N,COC(=O)C[CH]CSC + amino radical ([NH2]),363
C-C,COC(=O)C[CH]N + [CH2]SC,319
C-S,[CH2]C(N)CC(=O)OC + C[S],312
C-S,COC(=O)CC(N)C[S] + methyl radical ([CH3]),309
C-H,[CH2]OC(=O)CC(N)CSC + hydrogen atom ([H]),416
C-H,COC(=O)[CH]C(N)CSC + hydrogen atom ([H]),403
C-H,COC(=O)C[C](N)CSC + hydrogen atom ([H]),377
N-H,COC(=O)CC([NH])CSC + hydrogen atom ([H]),428
C-H,COC(=O)CC(N)[CH]SC + hydrogen atom ([H]),393
C-H,[CH2]SCC(N)CC(=O)OC + hydrogen atom ([H]),395